Calculated enthalpies of isomers of C7H9F3OS (isolated molecules, 298.15 K, ±0.2 kcal/mol)

isomer,enthalpy above the lowest of these (kcal/mol)
O=C1CC[C@@H](S)C[C@@H]1C(F)(F)F,0.0
O=C1CC[C@@H](S)C[C@H]1C(F)(F)F,0.1